Conformers, calculated (isolated molecules, atoms numbered as in the SMILES, hydrogens last, from a machine-learned potential, ±0.4 kJ/mol)

CC(C)[C@@H]1CCOCS1:

| conformer | shape | relative energy (kJ/mol) |
| --- | --- | --- |
| 1 | C1-C2-C4-C5 -178°; C2 on C4 equatorial | 0.00 |
| 2 | C1-C2-C4-C5 -69°; C2 on C4 equatorial | 1.01 |
| 3 | C1-C2-C4-C5 -175° | 19.12 |
| 4 | C1-C2-C4-C5 -175° | 20.35 |
| 5 | C1-C2-C4-C5 58° | 24.04 |

CN(C)CCc1cccc([N+](=O)[O-])c1:

| conformer | shape | relative energy (kJ/mol) |
| --- | --- | --- |
| 1 | C1-N2-C4-C5 74°; N2-C4-C5-C6 63°; C4-C5-C6-C7 92°; C9-C10-N11-O12 179° | 0.00 |
| 2 | C1-N2-C4-C5 -74°; N2-C4-C5-C6 -65°; C4-C5-C6-C7 85°; C9-C10-N11-O12 2° | 0.01 |
| 3 | C1-N2-C4-C5 -69°; N2-C4-C5-C6 -174°; C4-C5-C6-C7 91°; C9-C10-N11-O12 2° | 0.36 |
| 4 | C1-N2-C4-C5 -169°; N2-C4-C5-C6 175°; C4-C5-C6-C7 86°; C9-C10-N11-O12 -178° | 0.71 |
| 5 | C1-N2-C4-C5 176°; N2-C4-C5-C6 -57°; C4-C5-C6-C7 -17°; C9-C10-N11-O12 -1° | 3.47 |

CCc1c(NC(F)F)ccnc1C(F)(F)NC:

| conformer | shape | relative energy (kJ/mol) |
| --- | --- | --- |
| 1 | C1-C2-C3-C4 81°; C3-C4-N5-C6 179°; C4-N5-C6-F7 -171°; N11-C12-C13-F14 112°; C12-C13-N16-C17 165° | 0.00 |
| 2 | C1-C2-C3-C4 79°; C3-C4-N5-C6 175°; C4-N5-C6-F7 -70°; N11-C12-C13-F14 110°; C12-C13-N16-C17 -73° | 14.21 |
| 3 | C1-C2-C3-C4 -80°; C3-C4-N5-C6 -176°; C4-N5-C6-F7 -171°; N11-C12-C13-F14 25°; C12-C13-N16-C17 173° | 14.48 |
| 4 | C1-C2-C3-C4 79°; C3-C4-N5-C6 -178°; C4-N5-C6-F7 71°; N11-C12-C13-F14 -119°; C12-C13-N16-C17 77° | 15.57 |

O[C@@H]1N[C@H]1c1ccc(C(F)(F)F)cc1:

| conformer | shape | relative energy (kJ/mol) |
| --- | --- | --- |
| 1 | H15-O1-C2-N3 -90°; N3-C4-C5-C6 -170°; C7-C8-C9-F10 42° | 0.00 |
| 2 | H15-O1-C2-N3 -90°; N3-C4-C5-C6 10°; C7-C8-C9-F10 9° | 0.04 |
| 3 | H15-O1-C2-N3 163°; N3-C4-C5-C6 -170°; C7-C8-C9-F10 -61° | 2.00 |
| 4 | H15-O1-C2-N3 6°; N3-C4-C5-C6 124°; C7-C8-C9-F10 88° | 6.22 |
| 5 | H15-O1-C2-N3 153°; N3-C4-C5-C6 123°; C7-C8-C9-F10 -31° | 17.20 |

O=[N+]([O-])c1ccc(C2CC2)nn1:

| conformer | shape | relative energy (kJ/mol) |
| --- | --- | --- |
| 1 | O1-N2-C4-C5 171°; C6-C7-C8-C9 147° | 0.00 |
| 2 | O1-N2-C4-C5 -1°; C6-C7-C8-C9 -35° | 5.48 |

CP(C)N1CCCCC1:

| conformer | shape | relative energy (kJ/mol) |
| --- | --- | --- |
| 1 | C1-P2-N4-C5 -100°; P2 on N4 equatorial | 0.00 |
| 2 | C1-P2-N4-C5 -167°; P2 on N4 equatorial | 12.80 |
| 3 | C1-P2-N4-C5 67°; P2 on N4 axial | 21.31 |
| 4 | C1-P2-N4-C5 59° | 25.07 |